Conformers of CN1CC[C@]2(NN)CCCCCC[C@H]12 (calculated, gas phase, atoms numbered as in the SMILES, hydrogens last, from a machine-learned potential, ±0.4 kJ/mol)

conformer: shape, energy above the lowest (kJ/mol)
1: C4-C5-N6-N7 158°; C5-N6-N7-H23 -92°, 0.0
2: C4-C5-N6-N7 -55°; C5-N6-N7-H23 100°; hydrogen bond N6-H···N2 2.18 Å, 8.8
3: C4-C5-N6-N7 155°; C5-N6-N7-H23 -37°, 11.0
4: C4-C5-N6-N7 46°; C5-N6-N7-H23 -37°, 12.6
5: C4-C5-N6-N7 -67°; C5-N6-N7-H23 151°, 14.4